# Isomers of C11H13F3N2, computed (gas phase, 298.15 K, ±0.03 eV)

isomer: enthalpy above the lowest of these (eV)
CN(C)[C@@H]1CN1c1ccc(C(F)(F)F)cc1: 1.684
FC(F)(F)N1CCN(c2ccccc2)CC1: 0.434
CC(C)[C@@H]1C[C@@H](C(F)(F)F)c2nccnc21: 0.000
CN(C)[C@@H]1N[C@H]1c1ccc(C(F)(F)F)cc1: 1.477
C=Cc1cc(NC)cc(CN)c1C(F)(F)F: 0.988
CN(C)C/N=C/c1ccc(C(F)(F)F)cc1: 1.011
CN(C)C(=N)Cc1ccc(C(F)(F)F)cc1: 0.455
CN(C)/C=N/Cc1ccc(C(F)(F)F)cc1: 0.710
CN(/C=C\N)Cc1ccc(C(F)(F)F)cc1: 0.984
C[C@@H]1C[C@H]1CCc1cnc(C(F)(F)F)cn1: 1.184